Isomers, computed (isolated molecules, 298.15 K, machine-learned potential, ±0.016 eV)

C5H5NOS

| isomer | ΔH relative to the lowest isomer listed (eV) |
| --- | --- |
| N#CCC(=O)/C=C\S | 0.000 |
| O=c1ccn(S)cc1 | 0.049 |
| N#C/C=C\[C@@H](S)C=O | 0.363 |
| O/N=C/c1cccs1 | 0.894 |
| C#C[C@@H]1NC(=O)[C@H]1S | 1.407 |
| C#CC[C@@](O)(S)C#N | 1.503 |
| C#C/C=N/C(=O)CS | 1.561 |
| C[S@@](=O)C=C=CC#N | 2.067 |

C18H27FN4O

| isomer | ΔH relative to the lowest isomer listed (eV) |
| --- | --- |
| CC(C)[C@@H]1CNC[C@@H]2[C@H]1C[C@](F)(NN)[C@@H]2C(=O)Nc1ccccc1 | 0.000 |
| CC(C)[C@@H]1CNC[C@@H]2[C@H]1C[C@@](F)(NN)[C@H]2C(=O)Nc1ccccc1 | 0.008 |
| CC(C)[C@@H]1CNC[C@@H]2[C@@H]1C[C@@](F)(NN)[C@H]2C(=O)Nc1ccccc1 | 0.099 |
| CC(C)[C@@H]1CNC[C@@H]2[C@@H]1C[C@](F)(NN)[C@@H]2C(=O)Nc1ccccc1 | 0.169 |

C14H17N

| isomer | ΔH relative to the lowest isomer listed (eV) |
| --- | --- |
| N#C[C@@H]1CCCC[C@@H]1Cc1ccccc1 | 0.000 |
| N#C[C@@H]1CCC[C@@H](Cc2ccccc2)C1 | 0.051 |